# Electron affinities of radicals (computed, isolated molecules, 298.15 K, ±3 kJ/mol)

| radical | anion | electron affinity (kJ/mol) |
| --- | --- | --- |
| CC(C)(C)CCC1=C[N]N=N1 | CC(C)(C)CCc1c[n-]nn1 | 322 |
| CC(C)(C)CCc1cc([N]C(=O)n2nnnc2F)c2nnsc2c1 | CC(C)(C)CCc1cc([N-]C(=O)n2nnnc2F)c2nnsc2c1 | 391 |
| CC(C)(C)CCc1ccnnc1C([NH])=O | CC(C)(C)CCc1ccnnc1C([NH-])=O | 316 |